## Reaction enthalpies from bond strengths (computed, gas phase, 298.15 K, bond dissociation enthalpies in kJ/mol, from a machine-learned potential, ±3 kJ/mol)

CC(=O)CNc1cccc(C(N)=O)c1 + Cl → NCl + CC(=O)CNc1cccc(C=O)c1; broken N-C in CC(=O)CNc1cccc(C(N)=O)c1 410.6, Cl-H in Cl 431.1; formed N-Cl in NCl 256.4, C-H in CC(=O)CNc1cccc(C=O)c1 381.6; ΔH 841.7 - 638.0 = 203.7 kJ/mol